**Geometry, computed (gas phase, Å, at the energy minimum)**

O=C(CCl)[C@@H](O)CO, C4H7ClO3

Rotational constants (GHz): 2.357, 1.172, 1.002

15
O=C(CCl)[C@@H](O)CO
O 0.710 -1.154 -1.639
C 0.110 -0.859 -0.630
C -1.343 -1.240 -0.475
Cl -1.700 -1.886 1.146
C 0.799 -0.049 0.455
O 2.059 0.365 -0.010
C -0.017 1.186 0.804
O -0.305 1.936 -0.359
H -1.955 -0.352 -0.622
H -1.594 -1.996 -1.210
H 0.899 -0.679 1.345
H 2.216 -0.119 -0.832
H -0.967 0.907 1.252
H 0.549 1.773 1.529
H 0.540 2.167 -0.754

C1CCS[C@@H](O[C@@H]2CCC[C@@H]3CCC[C@H]32)NC1, C14H25NOS

Rotational constants (GHz): 0.866, 0.217, 0.194

42
C1CCS[C@@H](O[C@@H]2CCC[C@@H]3CCC[C@H]32)NC1
C -0.679 -0.807 4.537
C 0.154 0.416 4.910
C 1.128 0.898 3.840
S 0.343 1.801 2.484
C -0.212 0.431 1.395
O 0.802 0.166 0.468
C 0.332 -0.451 -0.740
C 1.342 -1.517 -1.136
C 1.004 -2.167 -2.478
C 0.840 -1.132 -3.591
C -0.184 -0.096 -3.169
C -0.415 1.105 -4.083
C -1.035 2.186 -3.162
C -0.851 1.667 -1.715
C 0.200 0.569 -1.849
N -0.560 -0.800 2.045
C -1.434 -0.724 3.214
H -0.030 -1.689 4.494
H -1.396 -0.998 5.338
H 0.723 0.179 5.813
H -0.508 1.247 5.161
H 1.823 1.618 4.271
H 1.732 0.086 3.431
H -1.099 0.843 0.904
H -0.638 -0.922 -0.544
H 2.324 -1.039 -1.192
H 1.393 -2.269 -0.347
H 0.070 -2.729 -2.379
H 1.778 -2.890 -2.739
H 0.545 -1.620 -4.522
H 1.797 -0.633 -3.777
H -1.145 -0.605 -3.011
H 0.547 1.444 -4.473
H -1.047 0.869 -4.939
H -2.088 2.344 -3.388
H -0.534 3.143 -3.298
H -0.563 2.453 -1.018
H -1.785 1.228 -1.354
H 1.185 1.037 -1.980
H 0.296 -1.297 2.256
H -2.007 0.203 3.157
H -2.149 -1.548 3.167

C1CCS[C@@H](O[C@@H]2CCC[C@H]3CCC[C@@H]32)NC1, C14H25NOS

Rotational constants (GHz): 0.768, 0.253, 0.222

42
C1CCS[C@@H](O[C@@H]2CCC[C@H]3CCC[C@@H]32)NC1
C -3.127 1.727 2.740
C -3.437 0.235 2.809
C -2.624 -0.641 1.862
S -0.919 -0.880 2.426
C -0.094 0.543 1.639
O 0.269 0.319 0.305
C 1.389 -0.553 0.144
C 2.691 0.250 0.147
C 2.789 1.199 -1.049
C 2.603 0.470 -2.381
C 1.291 -0.292 -2.361
C 0.966 -1.202 -3.540
C -0.102 -2.178 -2.988
C -0.035 -2.059 -1.444
C 1.240 -1.264 -1.186
N -0.948 1.691 1.595
C -1.647 2.094 2.814
H -3.659 2.230 3.551
H -3.511 2.134 1.802
H -3.277 -0.129 3.826
H -4.498 0.094 2.587
H -3.048 -1.643 1.817
H -2.593 -0.239 0.849
H 0.813 0.670 2.251
H 1.386 -1.284 0.959
H 2.777 0.811 1.080
H 3.525 -0.457 0.126
H 2.015 1.964 -0.956
H 3.750 1.714 -1.027
H 3.425 -0.238 -2.534
H 2.636 1.182 -3.208
H 0.470 0.422 -2.228
H 1.868 -1.750 -3.827
H 0.623 -0.658 -4.419
H -1.094 -1.915 -3.351
H 0.095 -3.198 -3.317
H -0.036 -3.028 -0.946
H -0.886 -1.493 -1.064
H 2.104 -1.935 -1.282
H -0.439 2.452 1.170
H -1.184 1.662 3.705
H -1.565 3.178 2.903

C1CCS[C@@H](O[C@H]2CCC[C@@H]3CCC[C@@H]32)NC1, C14H25NOS

Rotational constants (GHz): 0.892, 0.242, 0.215

42
C1CCS[C@@H](O[C@H]2CCC[C@@H]3CCC[C@@H]32)NC1
C 1.792 -0.742 -4.233
C 0.416 -0.159 -4.536
C -0.543 -0.105 -3.354
S -0.115 1.179 -2.154
C 1.033 0.214 -1.072
O 0.361 -0.711 -0.270
C -0.481 -0.149 0.742
C -1.918 -0.572 0.507
C -2.820 0.035 1.577
C -2.381 -0.405 2.971
C -0.901 -0.140 3.231
C -0.518 1.338 3.428
C 0.952 1.461 2.959
C 1.353 0.055 2.472
C 0.028 -0.609 2.102
N 2.033 -0.560 -1.743
C 2.539 -0.139 -3.042
H 2.416 -0.634 -5.123
H 1.701 -1.819 -4.055
H -0.043 -0.755 -5.329
H 0.529 0.854 -4.927
H -0.600 -1.058 -2.823
H -1.548 0.137 -3.696
H 1.484 1.004 -0.460
H -0.430 0.943 0.673
H -1.971 -1.665 0.543
H -2.221 -0.255 -0.491
H -3.856 -0.257 1.405
H -2.787 1.124 1.495
H -2.986 0.090 3.734
H -2.568 -1.478 3.069
H -0.605 -0.684 4.133
H -0.646 1.640 4.467
H -1.165 1.983 2.832
H 1.033 2.185 2.148
H 1.609 1.809 3.754
H 2.065 0.069 1.648
H 1.814 -0.505 3.288
H 0.106 -1.699 2.068
H 1.729 -1.523 -1.749
H 2.523 0.949 -3.086
H 3.585 -0.445 -3.104

C1CCS[C@@H](O[C@H]2CCC[C@@H]3CCC[C@H]32)NC1, C14H25NOS

Rotational constants (GHz): 0.736, 0.284, 0.248

42
C1CCS[C@@H](O[C@H]2CCC[C@@H]3CCC[C@H]32)NC1
C 2.391 1.312 -1.521
C 2.231 1.933 -2.903
C 0.820 2.449 -3.201
S -0.504 1.422 -2.528
C -0.394 1.835 -0.722
O -0.268 0.653 0.038
C -1.478 0.173 0.621
C -2.399 -0.482 -0.411
C -1.794 -1.750 -1.014
C -1.387 -2.758 0.063
C -0.452 -2.090 1.054
C -0.031 -2.873 2.292
C 0.471 -1.788 3.274
C -0.109 -0.445 2.760
C -1.098 -0.852 1.671
N 0.659 2.763 -0.464
C 2.014 2.208 -0.352
H 3.431 1.010 -1.382
H 1.791 0.403 -1.472
H 2.929 2.766 -3.026
H 2.501 1.179 -3.644
H 0.679 3.453 -2.813
H 0.634 2.469 -4.275
H -1.337 2.323 -0.468
H -1.996 1.022 1.088
H -3.337 -0.725 0.097
H -2.644 0.232 -1.200
H -0.916 -1.475 -1.601
H -2.511 -2.198 -1.704
H -0.918 -3.631 -0.394
H -2.276 -3.113 0.596
H 0.447 -1.758 0.521
H -0.907 -3.380 2.705
H 0.720 -3.634 2.085
H 1.560 -1.754 3.287
H 0.150 -2.000 4.292
H -0.574 0.141 3.552
H 0.677 0.165 2.313
H -2.034 -1.177 2.144
H 0.436 3.281 0.374
H 2.132 1.629 0.569
H 2.694 3.061 -0.302

C[C@@H](Oc1ccccc1)C(=O)c1cnccn1, C13H12N2O2

Rotational constants (GHz): 0.979, 0.268, 0.242

29
C[C@@H](Oc1ccccc1)C(=O)c1cnccn1
C 0.941 -2.464 -1.035
C 0.676 -1.135 -0.349
O 1.899 -0.437 -0.322
C 1.958 0.708 0.419
C 0.916 1.199 1.199
C 1.105 2.370 1.933
C 2.313 3.048 1.894
C 3.348 2.549 1.105
C 3.175 1.388 0.371
C -0.367 -0.360 -1.151
O -0.059 0.470 -1.974
C -1.810 -0.696 -0.915
C -2.797 -0.110 -1.708
N -4.091 -0.369 -1.528
C -4.383 -1.221 -0.543
C -3.401 -1.808 0.247
N -2.107 -1.551 0.067
H 0.028 -3.055 -1.081
H 1.690 -3.015 -0.473
H 1.312 -2.290 -2.043
H 0.303 -1.311 0.660
H -0.038 0.696 1.251
H 0.291 2.746 2.537
H 2.450 3.954 2.467
H 4.294 3.069 1.060
H 3.965 0.988 -0.248
H -2.520 0.577 -2.495
H -5.429 -1.442 -0.380
H -3.662 -2.496 1.040